## Isomers, computed (isolated molecules, 298.15 K)

### C9H12N10 (±0.3 kcal/mol)

{"isomer": "Cn1nnnc1/N=C(\\n1nnc(C#N)n1)C(C)(C)C", "enthalpy_above_the_lowest_of_these_kcal_per_mol": 0.0}
{"isomer": "Cn1nnnc1/N=C(/n1nnc(C#N)n1)C(C)(C)C", "enthalpy_above_the_lowest_of_these_kcal_per_mol": 3.5}

### C17H27N5O (±0.3 kcal/mol)

{"isomer": "N[C@H]1CCC[C@H](C(=O)NC2CCCC2)[C@@H](/C=N/c2cc[nH]n2)C1", "enthalpy_above_the_lowest_of_these_kcal_per_mol": 0.0}
{"isomer": "N[C@H]1CCC[C@@H](C(=O)NC2CCCC2)[C@H](/C=N/c2cc[nH]n2)C1", "enthalpy_above_the_lowest_of_these_kcal_per_mol": 0.4}
{"isomer": "N[C@H]1CCC[C@H](C(=O)NC2CCCC2)[C@H](/C=N/c2cc[nH]n2)C1", "enthalpy_above_the_lowest_of_these_kcal_per_mol": 0.8}
{"isomer": "N[C@H]1CCC[C@@H](C(=O)NC2CCCC2)[C@H](/C=N\\c2cc[nH]n2)C1", "enthalpy_above_the_lowest_of_these_kcal_per_mol": 2.3}

### C8H12O (±0.19 kcal/mol)

{"isomer": "C=C/C=C/[C@H](O)C(=C)C", "enthalpy_above_the_lowest_of_these_kcal_per_mol": 0.0}
{"isomer": "C=C/C=C\\[C@H](O)C(=C)C", "enthalpy_above_the_lowest_of_these_kcal_per_mol": 1.6}

### C4H9NO3 (±0.4 kcal/mol)

{"isomer": "O=C(CCO)NCO", "enthalpy_above_the_lowest_of_these_kcal_per_mol": 0.0}
{"isomer": "CN(C)COC(=O)O", "enthalpy_above_the_lowest_of_these_kcal_per_mol": 0.8}
{"isomer": "COC(=O)[C@H](O)CN", "enthalpy_above_the_lowest_of_these_kcal_per_mol": 5.1}
{"isomer": "COCNC(=O)OC", "enthalpy_above_the_lowest_of_these_kcal_per_mol": 6.5}
{"isomer": "CN(CO)C(=O)CO", "enthalpy_above_the_lowest_of_these_kcal_per_mol": 6.7}
{"isomer": "COC(=O)CNCO", "enthalpy_above_the_lowest_of_these_kcal_per_mol": 11.5}
{"isomer": "O[C@H]1CN(O)CCO1", "enthalpy_above_the_lowest_of_these_kcal_per_mol": 49.5}
{"isomer": "O=N[C@H](O)CCCO", "enthalpy_above_the_lowest_of_these_kcal_per_mol": 60.4}
{"isomer": "O=N[C@H](CO)CCO", "enthalpy_above_the_lowest_of_these_kcal_per_mol": 66.5}
{"isomer": "CCCOC[N+](=O)[O-]", "enthalpy_above_the_lowest_of_these_kcal_per_mol": 76.4}
{"isomer": "CN(C)[C@H]1OCOO1", "enthalpy_above_the_lowest_of_these_kcal_per_mol": 84.4}
{"isomer": "CCCCO[N+](=O)[O-]", "enthalpy_above_the_lowest_of_these_kcal_per_mol": 93.3}

### C9H12F3NO2S (±0.3 kcal/mol)

{"isomer": "N[C@]12SCCC[C@@]1(C(F)(F)F)CO[C@@H]2C=O", "enthalpy_above_the_lowest_of_these_kcal_per_mol": 0.0}
{"isomer": "N[C@]12SCCC[C@@]1(C(F)(F)F)CO[C@H]2C=O", "enthalpy_above_the_lowest_of_these_kcal_per_mol": 0.5}
{"isomer": "N[C@]12SCCC[C@]1(C(F)(F)F)CO[C@@H]2C=O", "enthalpy_above_the_lowest_of_these_kcal_per_mol": 7.3}
{"isomer": "N[C@]12SCCC[C@]1(C(F)(F)F)CO[C@H]2C=O", "enthalpy_above_the_lowest_of_these_kcal_per_mol": 9.5}

### C3H5ClN2O2 (±0.18 kcal/mol)

{"isomer": "O=[N+]([O-])C/N=C/CCl", "enthalpy_above_the_lowest_of_these_kcal_per_mol": 0.0}
{"isomer": "O=[N+]([O-])C/N=C\\CCl", "enthalpy_above_the_lowest_of_these_kcal_per_mol": 2.8}

### C7H14NOP (±0.2 kcal/mol)

{"isomer": "COC/C=C/C=N/P(C)C", "enthalpy_above_the_lowest_of_these_kcal_per_mol": 0.0}
{"isomer": "COC/C=C/C=N\\P(C)C", "enthalpy_above_the_lowest_of_these_kcal_per_mol": 1.7}
{"isomer": "COC/C=C\\C=N\\P(C)C", "enthalpy_above_the_lowest_of_these_kcal_per_mol": 2.6}
{"isomer": "COC/C=C\\C=N/P(C)C", "enthalpy_above_the_lowest_of_these_kcal_per_mol": 4.4}

### C12H18N4O4S (±0.3 kcal/mol)

{"isomer": "C=CO[C@H](Oc1ncns1)[C@@H](/C=N/O)[C@H]1CC[C@H](N)CO1", "enthalpy_above_the_lowest_of_these_kcal_per_mol": 0.0}
{"isomer": "C=CO[C@H](Oc1ncns1)[C@H](/C=N/O)[C@@H]1CC[C@@H](N)CO1", "enthalpy_above_the_lowest_of_these_kcal_per_mol": 0.6}
{"isomer": "C=CO[C@H](Oc1ncns1)[C@H](/C=N/O)[C@@H]1CC[C@H](N)CO1", "enthalpy_above_the_lowest_of_these_kcal_per_mol": 1.3}
{"isomer": "C=CO[C@H](Oc1ncns1)[C@H](/C=N\\O)[C@@H]1CC[C@H](N)CO1", "enthalpy_above_the_lowest_of_these_kcal_per_mol": 1.7}